**Proton affinities, calculated (isolated molecules, 298.15 K, from a machine-learned potential, ±3 kJ/mol)**

c1ccc(C2CNCCO2)cc1:

ion formed: atom; proton affinity (kJ/mol)
- c1ccc(C2C[NH2+]CCO2)cc1: N; 935
- c1ccc(C2CNCC[OH+]2)cc1: O; 849

CC(C)(C)c1cccc(C(=O)NC[N+](=O)[O-])c1:

- CC(C)(C)c1cccc(C(=[OH+])NC[N+](=O)[O-])c1: O; 874

C=CCOC(c1nnsc1OCC)C1CCCCN1:

- C=CCOC(c1nnsc1OCC)C1CCCC[NH2+]1: N; 1038
- C=CCOC(c1[nH+]nsc1OCC)C1CCCCN1: N; 985
- C=CCOC(c1n[nH+]sc1OCC)C1CCCCN1: N; 923